Computed bond dissociation enthalpy by substituent (isolated molecules, 298.15 K, machine-learned potential, ±0.03 eV)

substituent: molecule, product, bond dissociation enthalpy (eV)
- aminomethyl: NCc1ccc2cccc(C(=O)O)c2c1, NCc1ccc2c[c]cc(C(=O)O)c2c1 + [H], 4.911
- tert-butyl: CC(C)(C)c1ccc2cccc(C(=O)O)c2c1, CC(C)(C)c1ccc2c[c]cc(C(=O)O)c2c1 + [H], 4.911
- isopropyl: CC(C)c1ccc2cccc(C(=O)O)c2c1, CC(C)c1ccc2c[c]cc(C(=O)O)c2c1 + [H], 4.912
- carboxy: O=C(O)c1ccc2cccc(C(=O)O)c2c1, O=C(O)c1ccc2c[c]cc(C(=O)O)c2c1 + [H], 4.914
- ethynyl: C#Cc1ccc2cccc(C(=O)O)c2c1, C#Cc1ccc2c[c]cc(C(=O)O)c2c1 + [H], 4.915
- methylsulfonyl: CS(=O)(=O)c1ccc2cccc(C(=O)O)c2c1, CS(=O)(=O)c1ccc2c[c]cc(C(=O)O)c2c1 + [H], 4.917
- acetoxy: CC(=O)Oc1ccc2cccc(C(=O)O)c2c1, CC(=O)Oc1ccc2c[c]cc(C(=O)O)c2c1 + [H], 4.919
- dimethylamino: CN(C)c1ccc2cccc(C(=O)O)c2c1, CN(C)c1ccc2c[c]cc(C(=O)O)c2c1 + [H], 4.920
- mercapto: O=C(O)c1cccc2ccc(S)cc12, O=C(O)c1c[c]cc2ccc(S)cc12 + [H], 4.920
- bromo: O=C(O)c1cccc2ccc(Br)cc12, O=C(O)c1c[c]cc2ccc(Br)cc12 + [H], 4.921
- methoxy: COc1ccc2cccc(C(=O)O)c2c1, COc1ccc2c[c]cc(C(=O)O)c2c1 + [H], 4.922
- hydroxy: O=C(O)c1cccc2ccc(O)cc12, O=C(O)c1c[c]cc2ccc(O)cc12 + [H], 4.924